## Bond dissociation enthalpy by substituent, calculated (gas phase, 298.15 K, ±2 kJ/mol)

| substituent | molecule | product | bond dissociation enthalpy (kJ/mol) |
| --- | --- | --- | --- |
| H | C=CCCCCO | [CH2]CC=C + [CH2]CO | 374.2 |
| 4-aminophenyl | C=CCCC(CO)c1ccc(N)cc1 | [CH2]CC=C + Nc1ccc([CH]CO)cc1 | 328.8 |
| vinyl | C=CCCC(C=C)CO | [CH2]CC=C + C=C[CH]CO | 321.8 |
| ethyl | C=CCCC(CC)CO | [CH2]CC=C + CC[CH]CO | 365.6 |
| methylsulfonyl | C=CCCC(CO)S(C)(=O)=O | [CH2]CC=C + CS(=O)(=O)[CH]CO | 378.1 |

| substituent | molecule | product | bond dissociation enthalpy (kJ/mol) |
| --- | --- | --- | --- |
| benzyl | CC(=O)CNC(=O)NCCc1ccccc1 | CC(=O)C[N]C(=O)NCCc1ccccc1 + [H] | 433.2 |
| carboxy | CC(=O)CNC(=O)NCC(=O)O | CC(=O)C[N]C(=O)NCC(=O)O + [H] | 441.7 |
| tert-butyl | CC(=O)CNC(=O)NCC(C)(C)C | CC(=O)C[N]C(=O)NCC(C)(C)C + [H] | 431.6 |
| methyl | CCNC(=O)NCC(C)=O | CCNC(=O)[N]CC(C)=O + [H] | 431.4 |
| amino | CC(=O)CNC(=O)NCN | CC(=O)C[N]C(=O)NCN + [H] | 430.0 |

| substituent | molecule | product | bond dissociation enthalpy (kJ/mol) |
| --- | --- | --- | --- |
| nitro | CC(C)CN(C)C(=O)C[N+](=O)[O-] | C[N]CC(C)C + O=[C]C[N+](=O)[O-] | 385.5 |
| methylthio | CSCC(=O)N(C)CC(C)C | CSC[C]=O + C[N]CC(C)C | 383.5 |
| acetoxy | CC(=O)OCC(=O)N(C)CC(C)C | CC(=O)OC[C]=O + C[N]CC(C)C | 383.4 |
| methylsulfonyl | CC(C)CN(C)C(=O)CS(C)(=O)=O | C[N]CC(C)C + CS(=O)(=O)C[C]=O | 398.5 |
| amino | CC(C)CN(C)C(=O)CN | C[N]CC(C)C + NC[C]=O | 376.6 |